# Conformers of N[C@@](O)(/N=C/[C@H]1CCCC[C@H]2NCC[C@H]2C1)c1nc(Cl)no1, calculated (gas phase, atoms numbered as in the SMILES, hydrogens last, ±0.1 kcal/mol)

conformer: shape, relative energy (kcal/mol)
1: H23-N1-C2-O3 80°; N1-C2-O3-H25 29°; N1-C2-N4-C5 -134°; N4-C5-C6-C7 5°; N1-C2-C17-N18 12°, 0.00
2: H23-N1-C2-O3 81°; N1-C2-O3-H25 29°; N1-C2-N4-C5 -134°; N4-C5-C6-C7 113°; N1-C2-C17-N18 10°, 0.67
3: H23-N1-C2-O3 -51°; N1-C2-O3-H25 166°; N1-C2-N4-C5 31°; N4-C5-C6-C7 -115°; N1-C2-C17-N18 150°, 2.00
4: H23-N1-C2-O3 -97°; N1-C2-O3-H25 -142°; N1-C2-N4-C5 -130°; N4-C5-C6-C7 120°; N1-C2-C17-N18 140°; hydrogen bond O3-H···N18 2.14 Å, 2.24
5: H23-N1-C2-O3 81°; N1-C2-O3-H25 28°; N1-C2-N4-C5 -132°; N4-C5-C6-C7 122°; N1-C2-C17-N18 9°, 2.79